**Reaction enthalpies from bond strengths (computed, isolated molecules, 298.15 K, bond dissociation enthalpies in kJ/mol, ±2 kJ/mol)**

CCCN=CCC#N + [H][H] -> CC + CN=CCC#N: ΔH -33.5 kJ/mol
  broken: C-C in CCCN=CCC#N 327.4, H-H in [H][H] 435.4
  formed: C-H in CC 422.8, C-H in CN=CCC#N 373.5

CCCN=CCC=O + N -> CCCN=CCN + C=O: ΔH 67.5 kJ/mol
  broken: C-C in CCCN=CCC=O 300.2, N-H in N 448.6
  formed: C-N in CCCN=CCN 312.8, C-H in C=O 368.5